**Bond dissociation enthalpy by substituent, computed (isolated molecules, 298.15 K, from a machine-learned potential, ±0.7 kcal/mol)**

substituent: molecule, product, bond dissociation enthalpy (kcal/mol)
dimethylamino: CC(=O)OC(NC(=O)c1ccccc1)N(C)C, CC(=O)OC(NC(=O)c1c[c]ccc1)N(C)C + [H], 112.8
vinyl: C=CC(NC(=O)c1ccccc1)OC(C)=O, C=CC(NC(=O)c1c[c]ccc1)OC(C)=O + [H], 113.0
methyl: CC(=O)OC(C)NC(=O)c1ccccc1, CC(=O)OC(C)NC(=O)c1c[c]ccc1 + [H], 113.0
chloro: CC(=O)OC(Cl)NC(=O)c1ccccc1, CC(=O)OC(Cl)NC(=O)c1c[c]ccc1 + [H], 113.0
carbamoyl: CC(=O)OC(NC(=O)c1ccccc1)C(N)=O, CC(=O)OC(NC(=O)c1c[c]ccc1)C(N)=O + [H], 113.0
acetamido: CC(=O)NC(NC(=O)c1ccccc1)OC(C)=O, CC(=O)NC(NC(=O)c1c[c]ccc1)OC(C)=O + [H], 113.1
carboxy: CC(=O)OC(NC(=O)c1ccccc1)C(=O)O, CC(=O)OC(NC(=O)c1c[c]ccc1)C(=O)O + [H], 113.1
nitro: CC(=O)OC(NC(=O)c1ccccc1)[N+](=O)[O-], CC(=O)OC(NC(=O)c1c[c]ccc1)[N+](=O)[O-] + [H], 113.2